Computed reaction energies (gas phase, 298.15 K, from a machine-learned potential, ±3 kJ/mol):

reaction: type | reaction enthalpy (kJ/mol)
CNC1CNCCCN1 + ClCl → CNC1(Cl)CNCCCN1 + Cl: chlorination of a saturated carbon | -164.4
CNC1CNCOC1N + ClCl → CNC1CNC(Cl)OC1N + Cl: chlorination of a saturated carbon | -160.0
CNC1CNCS1 + ClCl → ClCNC1CNCS1 + Cl: chlorination of a saturated carbon | -130.9
CNC1CSCCC1O + ClCl → CNC1CSC(Cl)CC1O + Cl: chlorination of a saturated carbon | -117.5
CNC1CSCN1CN + ClCl → CNC1C(Cl)SCN1CN + Cl: chlorination of a saturated carbon | -118.0
CNC1NCC(C#N)S1 + OO → CNC1NCC(C#N)S1=O + O: oxidation of the sulfur atom with hydrogen peroxide | -210.1
CNC1SC1C(C)=O + ClCl → CNC1SC1C(=O)CCl + Cl: chlorination of a saturated carbon | -97.9
CNCC1CCOC1 + ClCl → CNCC1(Cl)CCOC1 + Cl: chlorination of a saturated carbon | -137.2